Computed bond lengths and angles of C=Cc1cccc(CCCc2ccnc3nonc23)c1 (isolated molecules, atoms numbered as in the SMILES, hydrogens last)

bond: length (Å)
C1=C2: 1.335
C2-C3: 1.469
C3:C4: 1.401
C4:C5: 1.386
C5:C6: 1.394
C6:C7: 1.391
C7-C8: 1.506
C8-C9: 1.532
C9-C10: 1.536
C10-C11: 1.500
C11:C12: 1.362
C12:C13: 1.441
C13:N14: 1.305
N14:C15: 1.364
C15:N16: 1.317
N16:O17: 1.361
O17:N18: 1.373
N18:C19: 1.314
C7:C20: 1.396
C20:C3: 1.395
C19:C11: 1.432
C19:C15: 1.423

angle: value (degrees)
C1-C2-C3: 125.4
C2-C3-C4: 122.5
C2-C3-C20: 119.0
C4-C3-C20: 118.5
C3-C4-C5: 120.2
C4-C5-C6: 120.4
C5-C6-C7: 120.4
C6-C7-C8: 121.1
C6-C7-C20: 118.5
C8-C7-C20: 120.3
C7-C8-C9: 113.4
C8-C9-C10: 114.5
C9-C10-C11: 115.1
C10-C11-C12: 124.8